Heats of reaction, calculated (isolated molecules, 298.15 K, ±3 kJ/mol)

reaction: type | reaction enthalpy (kJ/mol)
- CCCC(N)CCO -> CCCC(N)CC=O + hydrogen, [H][H]: reverse of the hydrogenation of the C=O bond | 73
- CCCC(N)CC(O)C#N -> CCCC(N)CC=O + hydrogen cyanide, C#N: reverse of the addition of hydrogen cyanide to the carbonyl group | 69
- formaldehyde, C=O + CCCC(N)CC -> CCCC(N)CC=O + methane, C: reverse of the exchange of groups with methane | -47
- CCCC(N)CC(=O)O + water, O -> CCCC(N)CC=O + hydrogen peroxide, OO: reverse of the oxidation of the C(=O)-H group with hydrogen peroxide | 377
- CC(C)(Cl)OC(=O)CCN + hydrogen chloride, Cl -> CC(C)OC(=O)CCN + chlorine, ClCl: reverse of the chlorination of a saturated carbon | 120
- CC(=O)OC(C)C + ethylamine, CCN -> CC(C)OC(=O)CCN + methane, C: reverse of the exchange of groups with methane | -17
- 2-propanol, CC(C)O + NCCC(=O)O -> CC(C)OC(=O)CCN + water, O: reverse of the hydrolysis of the C(=O)-O bond | -19
- CCC(=O)OC(C)C + methylamine, CN -> CC(C)OC(=O)CCN + methane, C: reverse of the exchange of groups with methane | -24
- Sc1nc(C2CC2)c(Cl)s1 + hydrogen chloride, Cl -> Sc1nc(C2CC2)cs1 + chlorine, ClCl: reverse of the chlorination of the aromatic ring | 111
- Sc1nc(C2CC2Cl)cs1 + hydrogen chloride, Cl -> Sc1nc(C2CC2)cs1 + chlorine, ClCl: reverse of the chlorination of a saturated carbon | 125
- O=[N+]([O-])c1sc(S)nc1C1CC1 + water, O -> Sc1nc(C2CC2)cs1 + nitric acid, O[N+](=O)[O-]: reverse of the nitration of the aromatic ring with nitric acid | 114
- Sc1nc(C2(Cl)CC2)cs1 + hydrogen chloride, Cl -> Sc1nc(C2CC2)cs1 + chlorine, ClCl: reverse of the chlorination of a saturated carbon | 126
- NC(=O)C(Cl)N=CCC=O + hydrogen chloride, Cl -> NC(=O)CN=CCC=O + chlorine, ClCl: reverse of the chlorination of a saturated carbon | 111
- COC(O)CC=NCC(N)=O -> NC(=O)CN=CCC=O + methanol, CO: reverse of the addition of methanol to the carbonyl group | 56
- ammonia, N + O=CCC=NCC(=O)O -> NC(=O)CN=CCC=O + water, O: reverse of the hydrolysis of the C(=O)-N bond | -16
- N#CC(O)CC=NCC(N)=O -> NC(=O)CN=CCC=O + hydrogen cyanide, C#N: reverse of the addition of hydrogen cyanide to the carbonyl group | 64
- CC(Br)CC(=O)Br -> C=CCC(=O)Br + hydrogen bromide, Br: reverse of the addition of hydrogen bromide to the C=C bond | 80
- CCCC(=O)Br -> C=CCC(=O)Br + hydrogen, [H][H]: reverse of the hydrogenation of the C=C bond | 132
- propene, C=CC + CC(=O)Br -> C=CCC(=O)Br + methane, C: reverse of the exchange of groups with methane | -6
- O=C(Br)CCCBr -> C=CCC(=O)Br + hydrogen bromide, Br: reverse of the addition of hydrogen bromide to the C=C bond | 76
- Nc1oc(O)cc1Cl + hydrogen chloride, Cl -> Nc1ccc(O)o1 + chlorine, ClCl: reverse of the chlorination of the aromatic ring | 115
- Nc1cc([N+](=O)[O-])c(O)o1 + water, O -> Nc1ccc(O)o1 + nitric acid, O[N+](=O)[O-]: reverse of the nitration of the aromatic ring with nitric acid | 150
- Nc1oc(O)cc1[N+](=O)[O-] + water, O -> Nc1ccc(O)o1 + nitric acid, O[N+](=O)[O-]: reverse of the nitration of the aromatic ring with nitric acid | 143
- Nc1cc(Cl)c(O)o1 + hydrogen chloride, Cl -> Nc1ccc(O)o1 + chlorine, ClCl: reverse of the chlorination of the aromatic ring | 110
- ethane, CC + NCC=NCNC=O -> CC(=O)NCN=CCN + methane, C: reverse of the exchange of groups with methane | -34
- CC(=O)NC(Cl)N=CCN + hydrogen chloride, Cl -> CC(=O)NCN=CCN + chlorine, ClCl: reverse of the chlorination of a saturated carbon | 132
- CC(=O)NCNCCN -> CC(=O)NCN=CCN + hydrogen, [H][H]: reverse of the hydrogenation of the C=N bond | 96
- CC(=O)NCN=CC(N)Cl + hydrogen chloride, Cl -> CC(=O)NCN=CCN + chlorine, ClCl: reverse of the chlorination of a saturated carbon | 143
- COCCC(F)(F)F -> COC=CC(F)(F)F + hydrogen, [H][H]: reverse of the hydrogenation of the C=C bond | 112
- COCC(Br)C(F)(F)F -> COC=CC(F)(F)F + hydrogen bromide, Br: reverse of the addition of hydrogen bromide to the C=C bond | 35
- COC1CC=CCC1C(F)(F)F -> COC=CC(F)(F)F + 1,3-butadiene, C=CC=C: reverse of the Diels-Alder reaction with 1,3-butadiene | 156
- COC(Br)C(Br)C(F)(F)F -> COC=CC(F)(F)F + bromine, BrBr: reverse of the addition of bromine to the C=C bond | 85
- NCC(CC1CO1)C(O)O -> NCC(C=O)CC1CO1 + water, O: reverse of the hydration of the carbonyl group | 35
- NCC(C=O)CC1(Cl)CO1 + hydrogen chloride, Cl -> NCC(C=O)CC1CO1 + chlorine, ClCl: reverse of the chlorination of a saturated carbon | 134
- NCC(C=O)CC1OC1Cl + hydrogen chloride, Cl -> NCC(C=O)CC1CO1 + chlorine, ClCl: reverse of the chlorination of a saturated carbon | 122
- ethyloxirane, CCC1CO1 + NCCC=O -> NCC(C=O)CC1CO1 + methane, C: reverse of the exchange of groups with methane | -18
- Nc1nnns1 + 2 water, O -> O=[N+]([O-])c1nnns1 + 3 hydrogen, [H][H]: reverse of the reduction of the nitro group with hydrogen | 535
- FC1OC1Cl + hydrogen bromide, Br -> FC1OC1Br + hydrogen chloride, Cl: reverse of the exchange of bromine for chlorine | -4
- FC1(Cl)OC1Br + hydrogen chloride, Cl -> FC1OC1Br + chlorine, ClCl: reverse of the chlorination of a saturated carbon | 111
- OC(F)C(O)Br -> FC1OC1Br + water, O: reverse of the opening of the epoxide with water | 126